Geometry and vibrations, computed (isolated molecules, Å, at the energy minimum):

O=C(Cc1ccccc1)Cc1ccc(F)cc1, C15H13FO

Frequencies (harmonic, cm-1): 19, 36, 58, 62, 84, 96, 166, 233, 280, 312, 344, 382, 409, 419, 424, 444, 466, 507, 542, 556, 627, 644, 658, 710, 715, 755, 766, 824, 832, 841, 854, 859, 871, 921, 936, 958, 980, 981, 988, 1007, 1019, 1036, 1050, 1090, 1110, 1125, 1173, 1178, 1190, 1200, 1218, 1225, 1264, 1265, 1294, 1313, 1322, 1336, 1348, 1364, 1451, 1469, 1478, 1489, 1533, 1550, 1632, 1644, 1653, 1658, 1763, 3044, 3058, 3114, 3116, 3168, 3172, 3186, 3186, 3191, 3197, 3208, 3215, 3216
Zero-point energy: 628.5 kJ/mol
Entropy at 298.15 K (vibrations below 60 cm^-1 counted as 60): 503.5 J/(mol K)
Rotational constants (GHz): 0.622, 0.447, 0.312

30
O=C(Cc1ccccc1)Cc1ccc(F)cc1
C -1.2881 -2.4146 -1.5454
C 1.6566 -0.9596 1.5156
C -1.0721 1.6656 1.7318
H 1.2631 2.8345 0.9330
C 0.0104 -2.4297 -2.0223
H 1.7816 -1.3371 -2.5018
C 2.5998 1.1553 0.8644
C -1.0969 -0.0205 -1.2383
C 0.4349 -0.3435 1.7469
H -1.4805 1.4441 2.7162
H -1.8478 -3.3358 -1.4834
H -0.4122 -0.9299 2.0803
H 0.7946 0.8299 -1.7855
H 1.7615 -2.0232 1.6758
C 0.2039 -0.0746 -1.7316
H 3.6944 -0.6909 0.8901
C -1.8376 -1.2001 -1.1545
C 1.3715 1.7692 1.0945
C -2.0818 1.1883 0.7031
F 0.5514 -3.6034 -2.3939
H -2.8460 -1.1677 -0.7649
C 0.2784 1.0274 1.5333
C 2.7429 -0.2110 1.0700
H -0.9693 2.0886 -0.9111
H 3.4409 1.7448 0.5272
H -0.9831 2.7498 1.6305
C 0.7700 -1.2809 -2.1286
C -1.6918 1.2865 -0.7629
O -3.1500 0.7224 1.0329
H -2.5987 1.5158 -1.3216

O=C(Cc1ccco1)c1ccc([N+](=O)[O-])cc1, C12H9NO4

Frequencies (harmonic, cm-1): 22, 25, 38, 60, 78, 91, 145, 222, 243, 289, 314, 330, 416, 435, 454, 512, 542, 577, 609, 631, 637, 672, 694, 747, 752, 761, 805, 832, 856, 869, 884, 887, 899, 935, 962, 994, 1011, 1030, 1032, 1055, 1100, 1122, 1132, 1149, 1179, 1199, 1246, 1273, 1304, 1324, 1333, 1348, 1386, 1428, 1437, 1477, 1532, 1542, 1588, 1635, 1648, 1654, 1747, 3072, 3129, 3213, 3214, 3238, 3239, 3258, 3269, 3295
Zero-point energy: 502.8 kJ/mol
Entropy at 298.15 K (vibrations below 60 cm^-1 counted as 60): 504.5 J/(mol K)
Rotational constants (GHz): 0.875, 0.258, 0.218

26
O=C(Cc1ccco1)c1ccc([N+](=O)[O-])cc1
H 0.0752 2.6423 0.5426
N -0.0270 -3.5160 2.5816
C 0.4304 1.4329 -2.6421
H 1.0014 0.6241 0.8997
C 0.5881 -1.3036 1.7100
H 1.5845 -1.4738 2.0846
H -2.4061 -2.9038 1.5807
O 1.1194 -3.6240 2.9899
O 1.8633 2.0184 -1.0354
H 3.6512 1.5456 -1.9664
C -0.4491 2.3931 -0.3794
H -0.4917 1.2636 -3.1700
C -2.0132 -0.9437 0.7650
O -0.8982 -4.3623 2.7097
H -3.0125 -0.7788 0.3902
C -1.4798 1.3068 -0.1296
C -1.6852 -2.1182 1.4212
C -1.0551 0.0547 0.5758
C -0.3857 -2.2726 1.8824
C 1.7625 1.1725 -3.0988
C 0.2445 -0.1314 1.0489
H -0.9911 3.2733 -0.7186
H 2.0626 0.7671 -4.0482
C 0.5490 1.9469 -1.3921
O -2.6223 1.4419 -0.5116
C 2.5847 1.5452 -2.0903

O=C(Cc1cccs1)C1CCC1, C10H12OS

Frequencies (harmonic, cm-1): 39, 48, 57, 79, 129, 184, 248, 288, 293, 367, 488, 530, 578, 594, 613, 662, 711, 736, 753, 767, 798, 842, 870, 894, 914, 929, 937, 943, 963, 1027, 1048, 1057, 1085, 1103, 1151, 1180, 1209, 1228, 1238, 1253, 1263, 1279, 1281, 1287, 1303, 1392, 1397, 1464, 1481, 1481, 1492, 1516, 1578, 1765, 3043, 3065, 3069, 3069, 3077, 3115, 3122, 3133, 3143, 3206, 3225, 3254
Zero-point energy: 516.4 kJ/mol
Entropy at 298.15 K (vibrations below 60 cm^-1 counted as 60): 448.0 J/(mol K)
Rotational constants (GHz): 1.397, 0.579, 0.502

24
O=C(Cc1cccs1)C1CCC1
H -4.0426 -0.3798 -0.1976
H -2.1609 0.6380 -1.7374
H 1.8801 1.3154 2.9364
H 2.4341 2.5576 0.3179
C 0.5685 0.3191 1.3866
C -3.0783 -0.8360 -0.3582
H 3.0734 0.9576 0.7584
C -0.9343 -1.0587 -1.2384
H 0.7438 -1.6367 -2.4668
S -1.1141 -2.4620 -0.2585
H -0.5063 0.2588 1.5408
H 0.1783 0.0260 -2.6662
H -3.2652 -2.6475 0.8759
C 2.1787 1.5747 0.7061
O 2.5501 -0.7701 -1.0016
C -2.0636 -0.2888 -1.1912
C 0.3567 -0.7682 -1.9371
C 1.3488 1.4972 2.0059
H 0.3130 1.4637 -0.4545
C -2.6979 -2.0151 0.2146
H 1.0260 -0.6370 1.6375
C 1.0585 0.8007 -0.0128
H 0.7105 2.3715 2.1240
C 1.4424 -0.2805 -0.9838